**Conformers (computed, isolated molecules, atoms numbered as in the SMILES, hydrogens last, from a machine-learned potential, ±0.1 kcal/mol)**

**O=S1(=O)CCC=C1Cc1ccccc1**

{"conformer": "1", "shape": "C6-C7-C8-C9 -1°; C7-C8-C9-C10 88°", "delta_e_kcal_per_mol": 0.00}
{"conformer": "2", "shape": "C6-C7-C8-C9 53°; C7-C8-C9-C10 -118°", "delta_e_kcal_per_mol": 1.48}
{"conformer": "3", "shape": "C6-C7-C8-C9 74°; C7-C8-C9-C10 69°", "delta_e_kcal_per_mol": 1.48}
{"conformer": "4", "shape": "C6-C7-C8-C9 -91°; C7-C8-C9-C10 -90°", "delta_e_kcal_per_mol": 1.76}

**C=Cc1cccc(C=O)n1**

{"conformer": "1", "shape": "C1-C2-C3-C4 180°; C6-C7-C8-O9 1°", "delta_e_kcal_per_mol": 0.00}
{"conformer": "2", "shape": "C1-C2-C3-C4 1°; C6-C7-C8-O9 0°", "delta_e_kcal_per_mol": 0.65}
{"conformer": "3", "shape": "C1-C2-C3-C4 180°; C6-C7-C8-O9 179°", "delta_e_kcal_per_mol": 4.01}
{"conformer": "4", "shape": "C1-C2-C3-C4 1°; C6-C7-C8-O9 179°", "delta_e_kcal_per_mol": 4.77}

**CC(=O)Nc1ccc2ccc(C(C)C)cc2n1**

{"conformer": "1", "shape": "C1-C2-N4-C5 178°; C2-N4-C5-C6 1°; C10-C11-C12-C13 -62°", "delta_e_kcal_per_mol": 0.00}
{"conformer": "2", "shape": "C1-C2-N4-C5 178°; C2-N4-C5-C6 1°; C10-C11-C12-C13 119°", "delta_e_kcal_per_mol": 0.44}
{"conformer": "3", "shape": "C1-C2-N4-C5 -177°; C2-N4-C5-C6 -2°; C10-C11-C12-C13 138°", "delta_e_kcal_per_mol": 0.46}
{"conformer": "4", "shape": "C1-C2-N4-C5 0°; C2-N4-C5-C6 180°; C10-C11-C12-C13 62°", "delta_e_kcal_per_mol": 2.79}
{"conformer": "5", "shape": "C1-C2-N4-C5 0°; C2-N4-C5-C6 180°; C10-C11-C12-C13 118°", "delta_e_kcal_per_mol": 3.17}

**CSCC(=O)SCC1CC1**

{"conformer": "1", "shape": "C1-S2-C3-C4 -70°; S2-C3-C4-O5 83°; C3-C4-S6-C7 174°; C4-S6-C7-C8 -80°; S6-C7-C8-C9 -82°", "delta_e_kcal_per_mol": 0.00}
{"conformer": "2", "shape": "C1-S2-C3-C4 -70°; S2-C3-C4-O5 84°; C3-C4-S6-C7 175°; C4-S6-C7-C8 -78°; S6-C7-C8-C9 -150°", "delta_e_kcal_per_mol": 0.00}
{"conformer": "3", "shape": "C1-S2-C3-C4 -68°; S2-C3-C4-O5 85°; C3-C4-S6-C7 177°; C4-S6-C7-C8 79°; S6-C7-C8-C9 151°", "delta_e_kcal_per_mol": 0.15}
{"conformer": "4", "shape": "C1-S2-C3-C4 -69°; S2-C3-C4-O5 84°; C3-C4-S6-C7 176°; C4-S6-C7-C8 -178°; S6-C7-C8-C9 -150°", "delta_e_kcal_per_mol": 0.75}
{"conformer": "5", "shape": "C1-S2-C3-C4 -69°; S2-C3-C4-O5 85°; C3-C4-S6-C7 177°; C4-S6-C7-C8 178°; S6-C7-C8-C9 82°", "delta_e_kcal_per_mol": 0.77}

**CC/C=N\C(=O)CCCl**

{"conformer": "1", "shape": "C1-C2-C3-N4 -105°; C3-N4-C5-O6 71°; N4-C5-C7-C8 156°; C5-C7-C8-Cl9 -71°", "delta_e_kcal_per_mol": 0.00}
{"conformer": "2", "shape": "C1-C2-C3-N4 114°; C3-N4-C5-O6 73°; N4-C5-C7-C8 149°; C5-C7-C8-Cl9 -70°", "delta_e_kcal_per_mol": 0.10}
{"conformer": "3", "shape": "C1-C2-C3-N4 -106°; C3-N4-C5-O6 63°; N4-C5-C7-C8 39°; C5-C7-C8-Cl9 63°", "delta_e_kcal_per_mol": 0.23}
{"conformer": "4", "shape": "C1-C2-C3-N4 103°; C3-N4-C5-O6 -72°; N4-C5-C7-C8 180°; C5-C7-C8-Cl9 179°", "delta_e_kcal_per_mol": 0.69}
{"conformer": "5", "shape": "C1-C2-C3-N4 130°; C3-N4-C5-O6 77°; N4-C5-C7-C8 -177°; C5-C7-C8-Cl9 -178°", "delta_e_kcal_per_mol": 1.04}

**Nc1ccc(C2=C[C@@H]2C2CC2)cc1**

{"conformer": "1", "shape": "H14-N1-C2-C3 157°; C4-C5-C6-C7 180°; C7-C8-C9-C10 -8°", "delta_e_kcal_per_mol": 0.00}
{"conformer": "2", "shape": "H14-N1-C2-C3 -26°; C4-C5-C6-C7 3°; C7-C8-C9-C10 -66°", "delta_e_kcal_per_mol": 0.05}
{"conformer": "3", "shape": "H14-N1-C2-C3 26°; C4-C5-C6-C7 -4°; C7-C8-C9-C10 -175°", "delta_e_kcal_per_mol": 0.17}